**Calculated enthalpies of isomers of C3H2N2O5 (gas phase, 298.15 K, machine-learned potential, ±0.5 kcal/mol)**

isomer                        enthalpy above the lowest of these (kcal/mol)
NC(=O)C(=O)C(=O)[N+](=O)[O-]  0.0
N#CCC(=O)OO[N+](=O)[O-]       78.4